## Enthalpies of isomers, calculated (gas phase, 298.15 K)

### C18H22N2OS (±4 kJ/mol)

{"isomer": "O[C@H](c1cnc2ccccc2c1)[C@@H]1CCCS[C@H]2NCC[C@@H]12", "delta_h_relative_to_the_lowest_isomer_listed_kj_per_mol": 0.0}
{"isomer": "CC[C@H]1Cc2ncc(Sc3ccccc3NO)cc2[C@H](C)C1", "delta_h_relative_to_the_lowest_isomer_listed_kj_per_mol": 96.9}
{"isomer": "NNc1ccc2c([C@H](O)[C@]34CCCS[C@H]3CC4)cccc2c1", "delta_h_relative_to_the_lowest_isomer_listed_kj_per_mol": 105.3}

### C11H21N3O2 (±3 kJ/mol)

{"isomer": "CC(=O)NC[C@H]1C[C@H](C(N)=O)CCC[C@H]1N", "delta_h_relative_to_the_lowest_isomer_listed_kj_per_mol": 0.0}
{"isomer": "C[C@]1(CO)C[C@H]2CC[C@H](C(N)=O)N[C@@H]2CN1", "delta_h_relative_to_the_lowest_isomer_listed_kj_per_mol": 52.2}
{"isomer": "CCCNc1c(C[C@H](O)OCC)c[nH]c1N", "delta_h_relative_to_the_lowest_isomer_listed_kj_per_mol": 170.8}
{"isomer": "C[C@](C/C=N\\O)(CC(N)=O)[C@@H]1CCCCN1", "delta_h_relative_to_the_lowest_isomer_listed_kj_per_mol": 208.1}
{"isomer": "CC(=O)N[C@H]1CCCC[C@@H]2NCC[C@@]21NO", "delta_h_relative_to_the_lowest_isomer_listed_kj_per_mol": 224.2}
{"isomer": "CC(=O)[C@H]1CC[C@H](N(C)[C@@]2(N)C[C@@H]2CN)O1", "delta_h_relative_to_the_lowest_isomer_listed_kj_per_mol": 255.5}

### C6H11FS (±0.8 kJ/mol)

{"isomer": "C[C@H]1CC[C@@H](F)SC1", "delta_h_relative_to_the_lowest_isomer_listed_kj_per_mol": 0.0}
{"isomer": "C[C@H]1CC[C@H](F)SC1", "delta_h_relative_to_the_lowest_isomer_listed_kj_per_mol": 5.3}